Relaxed molecules, calculated positions (pm). Atoms in the order of the SMILES, hydrogens last

**O=C(/C=C\[N+](=O)[O-])OCc1ccc([N+](=O)[O-])cc1**

O1: at (-27.1, -236.7, -155.9)
C2: at (-11.9, -133.7, -215.7)
C3: at (-105.1, -88.4, -323.4)
C4: at (-197.7, 5.9, -312.1)
N5: at (-216.2, 82.0, -189.4)
O6: at (-291.4, 178.0, -197.0)
O7: at (-156.8, 45.7, -88.9)
O8: at (92.0, -50.8, -203.5)
C9: at (183.3, -82.7, -95.5)
C10: at (129.8, -30.7, 34.5)
C11: at (141.6, 105.0, 64.5)
C12: at (88.7, 156.4, 181.9)
C13: at (24.3, 69.3, 268.3)
N14: at (-31.9, 122.5, 393.3)
O15: at (-89.4, 44.2, 467.4)
O16: at (-17.4, 241.8, 415.5)
C17: at (10.8, -66.0, 241.6)
C18: at (64.2, -115.6, 123.4)
H19: at (-98.3, -141.8, -417.1)
H20: at (-266.1, 36.0, -389.6)
H21: at (198.5, -190.2, -92.4)
H22: at (275.5, -32.5, -123.3)
H23: at (191.8, 171.1, -4.9)
H24: at (96.5, 260.9, 207.1)
H25: at (-40.7, -129.5, 311.8)
H26: at (53.1, -220.1, 98.8)

Angles: O1–C2–C3 123°, O1–C2–O8 126°, C3–C2–O8 111°, C2–C3–C4 126°, C3–C4–N5 122°, C4–N5–O6 116°, C4–N5–O7 118°, O6–N5–O7 126°, C2–O8–C9 115°, O8–C9–C10 110°, C9–C10–C11 120°, C9–C10–C18 121°, C11–C10–C18 120°, C10–C11–C12 121°, C11–C12–C13 118°, C12–C13–N14 119°, C12–C13–C17 123°, N14–C13–C17 119°, C13–N14–O15 118°, C13–N14–O16 118°, O15–N14–O16 125°, C13–C17–C18 118°, C10–C18–C17 120°

C3=C4 Z: C2 and N5 on the same side

**C#C[C@@H]1N[C@H]1C(=O)OC**

C1: at (-77.9, 341.8, 177.9)
C2: at (-70.0, 223.6, 156.2)
C3: at (-62.6, 82.5, 128.4)
N4: at (42.8, 6.0, 195.2)
C5: at (52.8, 27.2, 51.2)
C6: at (21.2, -89.2, -35.8)
O7: at (-45.5, -183.3, -0.1)
O8: at (75.0, -76.3, -157.2)
C9: at (46.5, -184.8, -246.7)
H10: at (-84.5, 445.8, 198.1)
H11: at (-157.1, 32.2, 112.7)
H12: at (7.7, -88.5, 209.4)
H13: at (130.7, 93.9, 17.8)
H14: at (98.2, -160.5, -338.7)
H15: at (-60.6, -192.3, -263.2)
H16: at (83.1, -278.2, -205.1)

Angles: C1–C2–C3 179°, C2–C3–N4 117°, C2–C3–C5 120°, N4–C3–C5 59°, C3–N4–C5 62°, C3–C5–N4 59°, C3–C5–C6 115°, N4–C5–C6 117°, C5–C6–O7 124°, C5–C6–O8 112°, O7–C6–O8 125°, C6–O8–C9 114°

**C=C[C@@H](O/C=C/CCl)C(=O)O**

C1: at (-29.0, 131.7, 303.8)
C2: at (-70.0, 20.5, 243.7)
C3: at (-49.5, -9.2, 98.0)
O4: at (15.0, 99.5, 36.3)
C5: at (23.9, 95.1, -98.6)
C6: at (-22.6, 1.1, -181.3)
C7: at (-2.7, 14.2, -327.6)
Cl8: at (110.4, -111.9, -389.6)
C9: at (29.0, -139.5, 86.5)
O10: at (-23.7, -247.5, 90.2)
O11: at (160.9, -120.2, 77.8)
H12: at (22.5, 209.2, 249.2)
H13: at (-47.1, 146.5, 409.2)
H14: at (-121.3, -57.6, 298.5)
H15: at (-146.3, -28.1, 50.7)
H16: at (76.6, 182.0, -135.7)
H17: at (-73.2, -87.8, -146.1)
H18: at (-94.8, -0.3, -383.3)
H19: at (40.8, 110.1, -354.1)
H20: at (201.2, -207.8, 72.1)

Angles: C1–C2–C3 124°, C2–C3–O4 110°, C2–C3–C9 108°, O4–C3–C9 113°, C3–O4–C5 116°, O4–C5–C6 128°, C5–C6–C7 120°, C6–C7–Cl8 111°, C3–C9–O10 123°, C3–C9–O11 113°, O10–C9–O11 124°

C3 [C@@H]: H15, O4, C9 clockwise seen from C2
C5=C6 E: O4 and C7 on opposite sides

**CC(=O)O[C@@H](Br)Cc1ccc(C#N)cc1**

C1: at (265.6, 38.5, -244.0)
C2: at (171.1, -72.1, -209.7)
O3: at (107.2, -138.3, -286.4)
O4: at (166.3, -89.7, -74.0)
C5: at (85.6, -194.8, -28.5)
Br6: at (188.6, -361.2, -28.4)
C7: at (39.7, -162.5, 112.1)
C8: at (-50.1, -41.8, 112.0)
C9: at (-185.7, -55.2, 82.4)
C10: at (-269.0, 55.6, 78.7)
C11: at (-216.4, 182.2, 105.0)
C12: at (-302.1, 297.1, 101.7)
N13: at (-371.5, 389.9, 98.8)
C14: at (-80.9, 197.0, 134.7)
C15: at (1.3, 85.2, 137.8)
H16: at (260.4, 58.4, -350.5)
H17: at (366.6, 8.5, -216.6)
H18: at (240.7, 127.8, -187.2)
H19: at (4.1, -212.8, -97.8)
H20: at (127.5, -145.8, 174.4)
H21: at (-13.1, -249.4, 151.1)
H22: at (-226.9, -153.4, 62.6)
H23: at (-374.2, 44.9, 56.1)
H24: at (-41.1, 295.3, 155.4)
H25: at (106.3, 96.5, 160.5)

Angles: C1–C2–O3 127°, C1–C2–O4 110°, O3–C2–O4 123°, C2–O4–C5 116°, O4–C5–Br6 110°, O4–C5–C7 108°, Br6–C5–C7 110°, C5–C7–C8 111°, C7–C8–C9 120°, C7–C8–C15 121°, C9–C8–C15 119°, C8–C9–C10 121°, C9–C10–C11 120°, C10–C11–C12 120°, C10–C11–C14 120°, C12–C11–C14 120°, C11–C12–N13 180°, C11–C14–C15 120°, C8–C15–C14 121°

C5 [C@@H]: H19, Br6, C7 clockwise seen from O4

**C=Cc1ccc(C#CC)cc1**

C1: at (-137.9, 136.1, 392.1)
C2: at (-39.5, 158.7, 304.4)
C3: at (-20.9, 92.8, 174.7)
C4: at (-108.2, -5.0, 125.6)
C5: at (-86.2, -64.8, 2.8)
C6: at (24.2, -28.8, -75.7)
C7: at (46.7, -90.5, -202.7)
C8: at (65.8, -142.5, -310.0)
C9: at (88.7, -204.6, -440.0)
C10: at (111.5, 69.0, -27.4)
C11: at (88.8, 128.4, 95.9)
H12: at (-216.4, 64.0, 374.0)
H13: at (-141.7, 190.4, 485.3)
H14: at (35.7, 232.6, 329.5)
H15: at (-194.2, -35.0, 183.8)
H16: at (-154.4, -140.1, -34.1)
H17: at (70.3, -133.5, -520.4)
H18: at (22.3, -289.8, -454.3)
H19: at (191.3, -239.6, -448.5)
H20: at (196.9, 97.8, -87.0)
H21: at (157.3, 204.0, 132.1)

Angles: C1–C2–C3 127°, C2–C3–C4 123°, C2–C3–C11 119°, C4–C3–C11 118°, C3–C4–C5 121°, C4–C5–C6 121°, C5–C6–C7 121°, C5–C6–C10 119°, C7–C6–C10 121°, C6–C7–C8 180°, C7–C8–C9 180°, C6–C10–C11 120°, C3–C11–C10 121°

**C[C@@H](Cl)CCP(C)C**

C1: at (121.7, 106.5, 309.2)
C2: at (14.5, 103.7, 202.5)
Cl3: at (1.0, 268.1, 129.6)
C4: at (42.4, 1.3, 94.0)
C5: at (-69.2, -12.8, -8.5)
P6: at (-37.1, -148.3, -129.6)
C7: at (90.0, -66.6, -234.3)
C8: at (-183.2, -122.8, -238.0)
H9: at (218.5, 129.6, 265.0)
H10: at (127.8, 8.6, 357.0)
H11: at (99.6, 181.1, 385.1)
H12: at (-83.2, 85.3, 246.9)
H13: at (58.2, -94.8, 143.8)
H14: at (136.4, 27.7, 45.2)
H15: at (-162.8, -37.5, 42.4)
H16: at (-84.7, 81.6, -61.3)
H17: at (184.5, -59.5, -180.4)
H18: at (107.2, -127.6, -323.0)
H19: at (59.0, 33.2, -265.2)
H20: at (-273.7, -151.7, -184.7)
H21: at (-174.6, -186.3, -326.0)
H22: at (-192.3, -18.9, -269.8)

Angles: C1–C2–Cl3 109°, C1–C2–C4 113°, Cl3–C2–C4 110°, C2–C4–C5 114°, C4–C5–P6 112°, C5–P6–C7 100°, C5–P6–C8 98°, C7–P6–C8 99°

C2 [C@@H]: H12, Cl3, C4 clockwise seen from C1

**COC/C=C/OCNC(C)=O**

C1: at (309.6, -233.7, -13.2)
O2: at (206.0, -317.7, 32.5)
C3: at (78.1, -257.8, 18.5)
C4: at (55.8, -143.6, 112.2)
C5: at (41.4, -19.0, 67.8)
O6: at (24.7, 86.3, 153.5)
C7: at (-6.1, 208.8, 89.8)
N8: at (-139.3, 213.0, 36.8)
C9: at (-166.5, 186.9, -94.7)
C10: at (-312.7, 185.2, -131.4)
O11: at (-78.9, 166.3, -176.6)
H12: at (294.2, -206.5, -118.2)
H13: at (316.6, -142.0, 45.7)
H14: at (402.3, -289.6, -4.1)
H15: at (7.2, -338.0, 38.2)
H16: at (63.9, -224.1, -85.0)
H17: at (54.4, -163.6, 218.6)
H18: at (42.6, 6.3, -37.7)
H19: at (4.9, 284.4, 166.9)
H20: at (62.2, 227.8, 7.3)
H21: at (-216.1, 219.9, 101.1)
H22: at (-326.3, 244.1, -221.6)
H23: at (-341.2, 82.6, -153.7)
H24: at (-377.0, 223.7, -52.5)

Angles: C1–O2–C3 112°, O2–C3–C4 113°, C3–C4–C5 122°, C4–C5–O6 122°, C5–O6–C7 114°, O6–C7–N8 113°, C7–N8–C9 122°, N8–C9–C10 115°, N8–C9–O11 122°, C10–C9–O11 122°

C4=C5 E: C3 and O6 on opposite sides

**O=CC[C@@H]([SiH3])Cc1ccc([N+](=O)[O-])cc1**

O1: at (122.8, 296.9, 126.4)
C2: at (5.6, 267.4, 123.0)
C3: at (-60.2, 202.1, 5.1)
C4: at (36.3, 158.1, -104.9)
Si5: at (144.5, 298.8, -171.4)
C6: at (125.5, 39.7, -61.7)
C7: at (46.2, -78.3, -12.3)
C8: at (-29.6, -155.0, -101.1)
C9: at (-106.4, -261.4, -56.3)
C10: at (-106.5, -290.4, 79.4)
N11: at (-187.4, -402.6, 127.9)
O12: at (-185.6, -426.2, 247.8)
O13: at (-252.0, -465.7, 45.4)
C14: at (-32.3, -217.0, 170.5)
C15: at (43.9, -110.8, 123.4)
H16: at (-59.9, 289.2, 209.1)
H17: at (-119.9, 118.3, 42.8)
H18: at (-133.1, 274.4, -33.3)
H19: at (-25.0, 124.7, -189.0)
H20: at (281.1, 292.7, -116.7)
H21: at (82.6, 429.7, -142.5)
H22: at (153.6, 283.4, -318.4)
H23: at (194.1, 72.6, 16.2)
H24: at (186.4, 8.8, -146.9)
H25: at (-28.1, -131.5, -206.7)
H26: at (-165.1, -321.7, -123.7)
H27: at (-34.7, -243.5, 274.9)
H28: at (103.0, -52.6, 192.9)

Angles: O1–C2–C3 124°, C2–C3–C4 114°, C3–C4–Si5 114°, C3–C4–C6 113°, Si5–C4–C6 110°, C4–C6–C7 113°, C6–C7–C8 121°, C6–C7–C15 121°, C8–C7–C15 119°, C7–C8–C9 121°, C8–C9–C10 118°, C9–C10–N11 119°, C9–C10–C14 122°, N11–C10–C14 119°, C10–N11–O12 118°, C10–N11–O13 118°, O12–N11–O13 125°, C10–C14–C15 118°, C7–C15–C14 121°

C4 [C@@H]: H19, Si5, C6 clockwise seen from C3